Computed geometry and vibrations (isolated molecules, Å, at the energy minimum)

CC(=O)OCBC=O, C4H7BO3:

Harmonic vibrations (cm^-1): 27, 53, 65, 100, 120, 180, 223, 247, 401, 490, 579, 624, 643, 797, 828, 929, 958, 1000, 1011, 1074, 1093, 1213, 1248, 1282, 1348, 1408, 1411, 1447, 1481, 1488, 1687, 1806, 2658, 2926, 3022, 3054, 3067, 3142, 3184
Zero-point energy: 289.0 kJ/mol
Entropy at 298.15 K (vibrations below 60 cm^-1 counted as 60): 413.2 J/(mol K)
Rotational constants (GHz): 4.251, 1.059, 0.909

15
CC(=O)OCBC=O
C -0.268 -0.190 1.581
H 1.317 2.037 -2.241
C 0.598 1.103 -0.182
C 0.289 -0.086 -2.606
H -1.191 -1.471 2.997
O -0.208 -0.007 0.245
H -2.086 -1.295 1.465
H 0.167 2.039 0.187
B 0.741 1.134 -1.728
O 0.290 0.526 2.370
O 1.203 -0.882 -2.767
H -0.633 -2.281 1.514
C -1.102 -1.388 1.920
H -0.704 -0.287 -3.044
H 1.587 1.048 0.286

CC(C)[C@@H]1O[C@@H](/C=N/[C@@H]2CCCSC2)C[C@@H]1C(N)=O, C14H24N2O2S:

Harmonic vibrations (cm^-1): 10, 22, 43, 63, 68, 77, 90, 128, 133, 168, 183, 207, 227, 231, 251, 275, 313, 327, 342, 351, 362, 397, 414, 426, 455, 474, 491, 495, 533, 562, 623, 653, 690, 697, 754, 784, 804, 819, 845, 847, 866, 876, 886, 916, 938, 948, 955, 963, 976, 997, 1005, 1036, 1048, 1067, 1080, 1083, 1097, 1099, 1111, 1131, 1132, 1158, 1191, 1210, 1218, 1224, 1240, 1251, 1265, 1290, 1294, 1321, 1325, 1327, 1336, 1340, 1348, 1360, 1369, 1382, 1386, 1387, 1402, 1406, 1411, 1422, 1432, 1468, 1471, 1486, 1496, 1499, 1500, 1501, 1513, 1523, 1623, 1718, 1761, 2972, 2979, 3017, 3029, 3030, 3030, 3034, 3038, 3044, 3046, 3068, 3078, 3086, 3091, 3101, 3105, 3107, 3109, 3122, 3126, 3130, 3147, 3557, 3697
Zero-point energy: 983.6 kJ/mol
Entropy at 298.15 K (vibrations below 60 cm^-1 counted as 60): 606.3 J/(mol K)
Rotational constants (GHz): 0.673, 0.148, 0.134

43
CC(C)[C@@H]1O[C@@H](/C=N/[C@@H]2CCCSC2)C[C@@H]1C(N)=O
C -0.855 -1.723 -1.708
H -0.752 0.432 -1.996
C 1.991 2.058 0.935
C -1.483 -0.314 -1.696
H -1.151 -3.898 0.124
H 1.119 -4.940 -0.109
C -1.815 -2.781 -2.221
C 1.322 5.014 0.854
H 0.243 -4.293 2.145
C -1.880 -0.089 -0.229
H 0.022 -1.771 -2.347
S 3.001 3.126 1.980
H 0.115 2.668 1.769
C -1.101 0.990 0.482
H 3.279 4.539 0.067
H 0.653 -4.056 -1.562
H 1.255 5.961 0.313
C 0.898 -3.950 -0.506
H -1.375 1.135 1.534
N -0.156 1.634 -0.061
H -0.488 4.257 -0.044
H 1.805 -3.349 -0.420
H 3.318 5.420 1.594
H -0.742 -2.837 2.340
C 2.787 4.651 1.035
H 1.977 1.081 1.419
H -3.597 -3.638 -1.804
H -2.345 -0.250 -2.355
C 0.071 -3.284 1.773
C 0.550 3.946 0.087
H 0.869 5.168 1.835
C -0.491 -1.906 -0.229
N -3.008 -2.862 -1.561
O -1.608 -1.322 0.458
H -2.946 0.103 -0.104
H 0.403 -1.298 -0.031
O -1.554 -3.478 -3.184
C 0.569 2.584 0.772
H 0.976 -2.701 1.959
H -3.063 -2.486 -0.629
C -0.242 -3.311 0.282
H 0.973 3.825 -0.914
H 2.456 1.945 -0.046

CC(C)[C@@H]1O[C@@H](/C=N/[C@H]2CCCSC2)C[C@@H]1C(N)=O, C14H24N2O2S:

Harmonic vibrations (cm^-1): 10, 20, 39, 49, 63, 85, 108, 119, 130, 148, 183, 189, 194, 214, 230, 242, 265, 292, 320, 344, 359, 370, 383, 402, 421, 450, 481, 494, 550, 558, 579, 649, 685, 692, 752, 780, 788, 818, 845, 852, 862, 877, 892, 914, 935, 947, 949, 964, 971, 997, 1007, 1050, 1057, 1067, 1082, 1088, 1096, 1102, 1118, 1132, 1133, 1161, 1184, 1210, 1216, 1225, 1236, 1243, 1265, 1280, 1289, 1312, 1314, 1321, 1328, 1332, 1346, 1360, 1368, 1383, 1386, 1387, 1403, 1408, 1417, 1423, 1444, 1468, 1471, 1486, 1493, 1496, 1498, 1499, 1510, 1519, 1627, 1719, 1762, 2941, 2975, 3020, 3027, 3029, 3032, 3033, 3036, 3043, 3047, 3059, 3075, 3075, 3084, 3086, 3099, 3107, 3108, 3110, 3120, 3141, 3143, 3607, 3749
Zero-point energy: 980.5 kJ/mol
Entropy at 298.15 K (vibrations below 60 cm^-1 counted as 60): 616.5 J/(mol K)
Rotational constants (GHz): 0.770, 0.126, 0.117

43
CC(C)[C@@H]1O[C@@H](/C=N/[C@H]2CCCSC2)C[C@@H]1C(N)=O
C -1.448 4.027 -0.772
H 2.768 -3.154 -0.161
H -3.031 0.967 -0.535
H -4.190 4.497 0.141
O 3.979 -0.651 0.818
H -2.985 2.252 0.660
H 1.981 1.009 1.719
C 1.139 -1.862 0.281
C -2.969 2.050 -0.415
H 0.127 0.996 -1.988
C 1.739 -1.162 1.516
H 0.043 -3.721 -1.416
C 1.377 0.385 -0.280
C -4.152 4.229 -0.917
H 0.306 0.460 1.588
N 3.746 -2.164 2.473
C 1.134 -3.665 -1.447
C 1.307 -4.256 0.975
H 1.704 -5.236 0.714
H 1.296 -1.549 2.433
C -1.628 2.525 -0.964
C 0.229 1.126 -0.904
H 0.222 -4.346 1.052
H -5.007 4.688 -1.411
H -1.577 2.303 -2.039
H 1.416 -2.962 -2.226
C 1.680 -3.231 -0.091
O 1.370 -0.956 -0.787
S -2.690 4.987 -1.660
H -4.169 2.481 -2.154
N -0.565 1.851 -0.233
H -0.481 4.344 -1.161
H -1.480 4.266 0.292
H 4.743 -2.222 2.573
H 1.513 -4.652 -1.710
C 3.250 -1.282 1.560
H 3.163 -2.578 3.173
C 1.324 0.285 1.244
C -4.164 2.717 -1.088
H 1.696 -3.993 1.958
H 2.315 0.836 -0.608
H -5.086 2.318 -0.660
H 0.055 -1.954 0.458